Conformers of CC(=O)NC=C=CCOC(C)=O, computed (gas phase, atoms numbered as in the SMILES, hydrogens last, ±0.1 kcal/mol)

conformer: shape | ΔE (kcal/mol)
1: C1-C2-N4-C5 179°; C2-N4-C5-C6 -179°; C6-C7-C8-O9 -114°; C7-C8-O9-C10 -78°; C8-O9-C10-C11 180° | 0.00
2: C1-C2-N4-C5 179°; C2-N4-C5-C6 -180°; C6-C7-C8-O9 -125°; C7-C8-O9-C10 -175°; C8-O9-C10-C11 -180° | 0.57
3: C1-C2-N4-C5 -179°; C2-N4-C5-C6 179°; C6-C7-C8-O9 -4°; C7-C8-O9-C10 175°; C8-O9-C10-C11 -180° | 1.02
4: C1-C2-N4-C5 -177°; C2-N4-C5-C6 178°; C6-C7-C8-O9 2°; C7-C8-O9-C10 180°; C8-O9-C10-C11 179° | 1.04
5: C1-C2-N4-C5 -178°; C2-N4-C5-C6 178°; C6-C7-C8-O9 2°; C7-C8-O9-C10 -179°; C8-O9-C10-C11 179° | 1.15